Calculated electron affinities of radicals (isolated molecules, 298.15 K, from a machine-learned potential, ±0.018 eV):

| radical | anion | electron affinity (eV) |
| --- | --- | --- |
| [C]#CCN=NC | [C-]#CCN=NC | 3.102 |